Computed electron affinities of radicals (gas phase, 298.15 K, machine-learned potential, ±2 kJ/mol)

radical,anion,electron affinity (kJ/mol)
[C]#CCc1c[nH]c2ccccc12,[C-]#CCc1c[nH]c2ccccc12,283.7
C#CCC1=C[N]c2ccccc21,C#CCc1c[n-]c2ccccc12,240.5
[C]#Cc1c[nH]c2ccccc12,[C-]#Cc1c[nH]c2ccccc12,266.2
C#CC1=C[N]c2ccccc21,C#Cc1c[n-]c2ccccc12,257.1
C=C(C)C1=C[N]c2ccccc21,C=C(C)c1c[n-]c2ccccc12,237.5
C=CCC1=C[N]c2ccccc21,C=CCc1c[n-]c2ccccc12,232.8
[CH2]C(=O)Cc1c[nH]c2ccccc12,[CH2-]C(=O)Cc1c[nH]c2ccccc12,193.0
CC(=O)[CH]c1c[nH]c2ccccc12,CC(=O)[CH-]c1c[nH]c2ccccc12,166.5
CC(=O)CC1=C[N]c2ccccc21,CC(=O)Cc1c[n-]c2ccccc12,255.9